Vibrations, calculated (gas phase, harmonic):

O=C(N[C@H]1CS[C@H]2CCCC[C@H]2C1)n1cnnc1, C12H18N4OS:

Frequencies (harmonic, cm-1): 25, 30, 53, 62, 110, 148, 155, 166, 182, 242, 266, 296, 302, 328, 356, 377, 388, 423, 449, 474, 494, 521, 576, 608, 629, 678, 746, 767, 771, 816, 818, 838, 850, 857, 871, 876, 909, 924, 938, 948, 988, 997, 1003, 1035, 1057, 1064, 1084, 1089, 1110, 1122, 1139, 1164, 1174, 1179, 1226, 1228, 1242, 1252, 1271, 1277, 1292, 1302, 1310, 1331, 1345, 1353, 1365, 1369, 1375, 1383, 1391, 1395, 1406, 1414, 1473, 1486, 1490, 1496, 1503, 1510, 1510, 1538, 1553, 1794, 3018, 3020, 3023, 3024, 3030, 3034, 3037, 3042, 3071, 3078, 3080, 3084, 3091, 3095, 3108, 3270, 3294, 3630
Zero-point energy: 797.8 kJ/mol
Entropy at 298.15 K (vibrations below 60 cm^-1 counted as 60): 534.7 J/(mol K)
Rotational constants (GHz): 0.822, 0.172, 0.161

O=C(N[C@H]1CS[C@@H]2CCCC[C@H]2C1)n1cnnc1, C12H18N4OS:

Frequencies (harmonic, cm-1): 28, 33, 46, 61, 103, 132, 158, 164, 194, 210, 252, 286, 320, 334, 358, 361, 379, 398, 441, 461, 473, 500, 540, 602, 629, 678, 758, 768, 793, 813, 824, 841, 846, 862, 877, 883, 887, 926, 948, 975, 985, 990, 1016, 1056, 1062, 1069, 1084, 1103, 1117, 1127, 1144, 1165, 1170, 1180, 1227, 1230, 1241, 1246, 1268, 1276, 1297, 1299, 1310, 1330, 1345, 1347, 1371, 1378, 1381, 1385, 1389, 1392, 1401, 1409, 1466, 1486, 1492, 1495, 1497, 1508, 1510, 1538, 1553, 1793, 2988, 2996, 3005, 3018, 3022, 3026, 3029, 3030, 3062, 3068, 3081, 3082, 3087, 3089, 3116, 3272, 3294, 3639
Zero-point energy: 796.5 kJ/mol
Entropy at 298.15 K (vibrations below 60 cm^-1 counted as 60): 538.3 J/(mol K)
Rotational constants (GHz): 1.104, 0.152, 0.139